A distorted molecule: calculated positions (Å), relaxed positions (Å), forces (eV/Å, ±0.009) and work on the way back, half of force times distance (eV); atoms in the order of the SMILES, hydrogens last

## C(=C\C1CCC1)/CCc1ccccc1

atom x y z x0 y0 z0 Fx Fy Fz work
C1 0.848 -1.444 1.034 0.831 -1.448 1.049 -0.764 -0.574 -0.008 0.008
C2 1.276 -0.671 0.031 1.272 -0.710 0.030 -0.845 -1.169 0.439 0.024
C3 2.213 0.424 0.171 2.240 0.410 0.136 0.959 0.895 -2.872 0.057
C4 1.755 1.838 -0.316 1.769 1.820 -0.315 0.633 -0.452 -0.030 0.008
C5 3.186 2.123 -0.894 3.180 2.062 -0.890 -1.205 -2.715 0.273 0.087
C6 3.397 0.533 -0.928 3.373 0.531 -0.914 -0.936 1.128 1.502 0.021
C7 -0.269 -2.505 0.933 -0.238 -2.488 0.927 2.116 0.262 -0.378 0.036
C8 -1.578 -1.988 1.432 -1.599 -1.975 1.437 -1.391 0.331 0.255 0.017
C9 -2.156 -0.854 0.623 -2.106 -0.829 0.608 1.148 1.777 -0.208 0.052
C10 -2.727 -1.097 -0.626 -2.725 -1.067 -0.620 0.003 1.151 1.129 0.021
C11 -3.124 -0.022 -1.404 -3.127 -0.015 -1.434 -0.350 0.928 -1.887 0.032
C12 -2.904 1.323 -1.054 -2.913 1.299 -1.031 0.163 -3.333 1.384 0.055
C13 -2.339 1.535 0.183 -2.304 1.550 0.193 0.654 3.047 0.543 0.037
C14 -1.901 0.548 0.990 -1.903 0.492 1.003 -0.349 -4.380 0.553 0.127
H15 1.236 -1.253 2.022 1.211 -1.246 2.047 0.065 0.005 0.342 0.003
H16 0.858 -0.891 -0.934 0.870 -0.899 -0.964 -0.087 0.190 -0.578 0.007
H17 2.638 0.436 1.123 2.655 0.463 1.145 0.624 0.234 1.684 0.027
H18 1.386 2.491 0.456 1.396 2.495 0.454 -0.174 0.351 0.225 0.000
H19 0.983 1.719 -1.084 1.023 1.734 -1.105 0.250 0.128 0.009 0.006
H20 3.821 2.551 -0.162 3.832 2.529 -0.153 0.557 0.588 0.534 -0.001
H21 3.247 2.582 -1.843 3.264 2.602 -1.831 0.139 0.745 -0.779 0.004
H22 4.364 0.116 -0.635 4.349 0.125 -0.657 -0.172 0.104 -0.229 0.004
H23 3.028 0.129 -1.855 3.050 0.111 -1.866 0.083 -0.212 -0.397 0.005
H24 0.036 -3.405 1.502 0.035 -3.380 1.494 -0.214 0.428 -0.269 0.007
H25 -0.360 -2.789 -0.119 -0.343 -2.783 -0.118 -0.038 -0.085 0.047 -0.001
H26 -2.291 -2.812 1.444 -2.318 -2.797 1.411 -0.133 -0.079 -0.050 0.002
H27 -1.501 -1.662 2.457 -1.502 -1.664 2.478 0.200 0.111 0.515 0.005
H28 -2.906 -2.086 -0.956 -2.893 -2.088 -0.940 -0.109 -0.844 -0.279 -0.002
H29 -3.568 -0.219 -2.399 -3.605 -0.218 -2.382 0.219 0.045 0.702 0.002
H30 -3.183 2.114 -1.636 -3.223 2.120 -1.662 -0.735 1.698 -1.535 0.040
H31 -2.158 2.576 0.541 -2.134 2.568 0.516 -0.208 -0.779 -0.481 0.007
H32 -1.398 0.669 1.943 -1.418 0.693 1.950 -0.103 0.477 -0.155 0.006

Sum of the work: 0.704 eV. Energy above the relaxed shape: 0.711 eV